## Reaction thermochemistry (calculated, isolated molecules, 298.15 K, from a machine-learned potential, ±0.5 kcal/mol)

reaction                                                                                  type                                  heat of reaction (kcal/mol)  Gibbs energy of reaction (kcal/mol)  log10 K
C#CC(=O)CC1CC1 + C (methane) = C#CC (propyne) + O=CCC1CC1                                 exchange of groups with methane       4.3                          3.2                                  -2.3
C#CC(=O)CC1CC1 + [H][H] (hydrogen) = C#CC(O)CC1CC1                                        hydrogenation of the C=O bond         -16.0                        -6.8                                 5.0
C#CC(=O)CC1CC1 + C (methane) = C#CC(C)=O (acetylacetylene) + CC1CC1 (methylcyclopropane)  exchange of groups with methane       2.5                          0.4                                  -0.3
C#CC(=O)CC1CC1 + [H][H] (hydrogen) = C=CC(=O)CC1CC1                                       hydrogenation of the C#C bond to C=C  -44.7                        -35.6                                26.1